## Calculated reaction energies (isolated molecules, 298.15 K, ±0.5 kcal/mol)

reaction: type; reaction enthalpy (kcal/mol)
- O=NCCC1CC1 + C → CC1CC1 + CCN=O: exchange of groups with methane; 2.4
- O=NCCC1CC1 + [H][H] → CCCCCN=O: opening of the three-membered ring with hydrogen; -36.1
- O=NCCC1CC1 + ClCl → O=NCCC1(Cl)CC1 + Cl: chlorination of a saturated carbon; -30.2
- O=NCCC1CC1 + [H][H] → CC(C)CCN=O: opening of the three-membered ring with hydrogen; -37.5
- O=NCCC1CCC1 + ClCl → O=NCCC1CC(Cl)C1 + Cl: chlorination of a saturated carbon; -32.1
- O=NCCC1CCC1 + [H][H] → CCC(C)CCN=O: opening of the four-membered ring with hydrogen; -34.3
- O=NCCC1CCC1 + ClCl → O=NCCC1CCC1Cl + Cl: chlorination of a saturated carbon; -32.5
- O=NCCC1CCC1 + C → CCC1CCC1 + CN=O: exchange of groups with methane; 4.0
- O=NCCC1CO1 + C → CC1CO1 + CCN=O: exchange of groups with methane; 1.8
- O=NCCC1CO1 + ClCl → O=NCCC1OC1Cl + Cl: chlorination of a saturated carbon; -30.5
- O=NCCC1CO1 + C → CCC1CO1 + CN=O: exchange of groups with methane; 3.5
- O=NCCC1CO1 + O → O=NCCC(O)CO: opening of the epoxide with water; -22.8